Calculated enthalpies of homolysis (gas phase, 298.15 K, ±0.02 eV)

**C=CC(O)CC(=O)CBr**

bond,radicals formed,enthalpy of homolysis (eV)
C-Br,[CH2]C(=O)CC(O)C=C + [Br],2.719
C-C,C=C[CH]O + [CH2]C(=O)CBr,2.900
C-H,C=C[C](O)CC(=O)CBr + [H],3.474
C-C,C=CC(O)C[C]=O + [CH2]Br,3.558
C-O,C=C[CH]CC(=O)CBr + [OH],3.574
C-C,[CH2]C(O)C=C + O=[C]CBr,3.726
C-H,C=CC(O)CC(=O)[CH]Br + [H],3.933
C-H,C=CC(O)[CH]C(=O)CBr + [H],4.081
C-C,[CH]=C + O=C(CBr)C[CH]O,4.191
O-H,C=CC([O])CC(=O)CBr + [H],4.704
C-H,C=[C]C(O)CC(=O)CBr + [H],4.765
C-H,[CH]=CC(O)CC(=O)CBr + [H],4.833

**COc1cc(C(C)(C)C)[nH]n1**

bond,radicals formed,enthalpy of homolysis (eV)
C-O,[CH3] + CC(C)(C)c1cc([O])n[nH]1,2.783
C-C,COc1cc([C](C)C)[nH]n1 + [CH3],3.298
N-H,COC1=N[N]C(C(C)(C)C)=C1 + [H],4.142
C-H,[CH2]Oc1cc(C(C)(C)C)[nH]n1 + [H],4.267
C-H,[CH2]C(C)(C)c1cc(OC)n[nH]1 + [H],4.423
C-C,COc1c[c][nH]n1 + C[C](C)C,4.652
C-O,C[O] + CC(C)(C)c1c[c]n[nH]1,4.664
C-H,COc1[c]c(C(C)(C)C)[nH]n1 + [H],5.259

**CSC1CCC(OC(C)=O)C1**

bond,radicals formed,enthalpy of homolysis (eV)
C-S,C[S] + CC(=O)OC1C[CH]CC1,3.048
C-S,[CH3] + CC(=O)OC1CCC([S])C1,3.219
C-O,CSC1C[CH]CC1 + CC([O])=O,3.825
C-H,CS[C]1CCC(OC(C)=O)C1 + [H],3.931
C-H,[CH2]SC1CCC(OC(C)=O)C1 + [H],4.056
C-C,CSC1CCC(O[C]=O)C1 + [CH3],4.073
C-H,CSC1[CH]CC(OC(C)=O)C1 + [H],4.194
C-H,CSC1[CH]C(OC(C)=O)CC1 + [H],4.223
C-H,CSC1C[CH]C(OC(C)=O)C1 + [H],4.224
C-H,CSC1CC[C](OC(C)=O)C1 + [H],4.275
C-H,[CH2]C(=O)OC1CCC(SC)C1 + [H],4.277
C-O,CSC1CCC([O])C1 + C[C]=O,4.327